# Acidities (computed, isolated molecules, 298.15 K, machine-learned potential, ±0.5 kcal/mol)

## O=P(O)(O)OC[SiH3]

ion formed: atom | deprotonation enthalpy (kcal/mol)
O=P([O-])(O)OC[SiH3]: O | 326.0

## COCNCOC(C)=O

[CH2-]C(=O)OCNCOC: C | 366.8

## N#Cc1nc(CN)co1

N#Cc1nc(C[NH-])co1: N | 378.7

## COCC(C)CCN

COCC(C)CC[NH-]: N | 393.8

## CC(N)(C#N)CCN

CC([NH-])(C#N)CCN: N | 372.9
CC(N)(C#N)CC[NH-]: N | 380.5

## COC(=O)CS(N)(=O)=O

COC(=O)[CH-]S(N)(=O)=O: C | 340.9
COC(=O)CS([NH-])(=O)=O: N | 341.3

## CS(=O)CC(=O)N=[N+]=[N-]

CS(=O)[CH-]C(=O)N=[N+]=[N-]: C | 337.6

## CC(CC=O)C1CC1

CC([CH-]C=O)C1CC1: C | 362.5